Computed conformers (gas phase, atoms numbered as in the SMILES, hydrogens last, ±0.1 kcal/mol):

CN[C@H]1[C@H](F)[C@H]1S(=O)(=O)COC

conformer	shape	energy above the lowest (kcal/mol)
1	C1-N2-C3-C4 87°; C4-C6-S7-O8 31°; C6-S7-C10-O11 61°; S7-C10-O11-C12 87°; hydrogen bond N2-H···O8 2.15 Å	0.00
2	C1-N2-C3-C4 -162°; C4-C6-S7-O8 46°; C6-S7-C10-O11 57°; S7-C10-O11-C12 86°; hydrogen bond N2-H···O8 2.22 Å	1.17
3	C1-N2-C3-C4 -162°; C4-C6-S7-O8 -98°; C6-S7-C10-O11 -66°; S7-C10-O11-C12 -84°	1.74
4	C1-N2-C3-C4 -150°; C4-C6-S7-O8 165°; C6-S7-C10-O11 58°; S7-C10-O11-C12 175°; hydrogen bond N2-H···O9 2.28 Å	1.94
5	C1-N2-C3-C4 80°; C4-C6-S7-O8 165°; C6-S7-C10-O11 62°; S7-C10-O11-C12 87°; hydrogen bond N2-H···O9 2.15 Å	2.08

CN[C@H]1[C@@H](F)[C@H]1S(=O)(=O)COC

conformer	shape	energy above the lowest (kcal/mol)
1	C1-N2-C3-C4 -150°; C4-C6-S7-O8 168°; C6-S7-C10-O11 55°; S7-C10-O11-C12 84°	0.00
2	C1-N2-C3-C4 -152°; C4-C6-S7-O8 -178°; C6-S7-C10-O11 -53°; S7-C10-O11-C12 -177°; hydrogen bond N2-H···O9 2.28 Å	1.66
3	C1-N2-C3-C4 -157°; C4-C6-S7-O8 60°; C6-S7-C10-O11 -68°; S7-C10-O11-C12 -87°; hydrogen bond N2-H···O8 2.26 Å	1.89
4	C1-N2-C3-C4 79°; C4-C6-S7-O8 54°; C6-S7-C10-O11 -51°; S7-C10-O11-C12 -82°; hydrogen bond N2-H···O8 2.06 Å	1.98
5	C1-N2-C3-C4 -152°; C4-C6-S7-O8 180°; C6-S7-C10-O11 -176°; S7-C10-O11-C12 -84°; hydrogen bond N2-H···O9 2.27 Å	2.53

CN[C@H]1[C@@H](F)[C@@H]1S(=O)(=O)COC

conformer	shape	energy above the lowest (kcal/mol)
1	C1-N2-C3-C4 -141°; C4-C6-S7-O8 -33°; C6-S7-C10-O11 -58°; S7-C10-O11-C12 -87°	0.00
2	C1-N2-C3-C4 -142°; C4-C6-S7-O8 -161°; C6-S7-C10-O11 61°; S7-C10-O11-C12 87°	0.01
3	C1-N2-C3-C4 -143°; C4-C6-S7-O8 -166°; C6-S7-C10-O11 -63°; S7-C10-O11-C12 -87°	0.19
4	C1-N2-C3-C4 -141°; C4-C6-S7-O8 -31°; C6-S7-C10-O11 62°; S7-C10-O11-C12 86°	0.21
5	C1-N2-C3-C4 86°; C4-C6-S7-O8 -34°; C6-S7-C10-O11 -57°; S7-C10-O11-C12 -87°	1.17

C[C@H]1C(=O)NC(=O)[C@@H]1CO

conformer	shape	energy above the lowest (kcal/mol)
1	C6-C8-C9-O10 65°; C8-C9-O10-H19 -52°; hydrogen bond O10-H···O7 2.11 Å	0.00
2	C6-C8-C9-O10 -57°; C8-C9-O10-H19 79°	0.25
3	C6-C8-C9-O10 -65°; C8-C9-O10-H19 161°	1.22
4	C6-C8-C9-O10 179°; C8-C9-O10-H19 -178°	1.70

CC(=O)OCN(C)C(=O)CN(C)C

conformer	shape	energy above the lowest (kcal/mol)
1	C1-C2-O4-C5 170°; C2-O4-C5-N6 -142°; O4-C5-N6-C7 -73°; C5-N6-C8-O9 -171°; N6-C8-C10-N11 -70°	0.00
2	C1-C2-O4-C5 -179°; C2-O4-C5-N6 -177°; O4-C5-N6-C7 77°; C5-N6-C8-O9 166°; N6-C8-C10-N11 -61°	0.30
3	C1-C2-O4-C5 177°; C2-O4-C5-N6 87°; O4-C5-N6-C7 -88°; C5-N6-C8-O9 2°; N6-C8-C10-N11 -69°	0.90
4	C1-C2-O4-C5 177°; C2-O4-C5-N6 -180°; O4-C5-N6-C7 -74°; C5-N6-C8-O9 6°; N6-C8-C10-N11 -62°	1.49
5	C1-C2-O4-C5 -177°; C2-O4-C5-N6 -175°; O4-C5-N6-C7 75°; C5-N6-C8-O9 -8°; N6-C8-C10-N11 -66°	1.84

CN(C)COC(=S)Cc1ccncc1

conformer	shape	energy above the lowest (kcal/mol)
1	C1-N2-C4-O5 -65°; N2-C4-O5-C6 -176°; C4-O5-C6-S7 -2°; O5-C6-C8-C9 -73°; C6-C8-C9-C10 -89°	0.00
2	C1-N2-C4-O5 -65°; N2-C4-O5-C6 -166°; C4-O5-C6-S7 -5°; O5-C6-C8-C9 -58°; C6-C8-C9-C10 -76°	0.14
3	C1-N2-C4-O5 -65°; N2-C4-O5-C6 -163°; C4-O5-C6-S7 -5°; O5-C6-C8-C9 -57°; C6-C8-C9-C10 -77°	0.18
4	C1-N2-C4-O5 -66°; N2-C4-O5-C6 -180°; C4-O5-C6-S7 -1°; O5-C6-C8-C9 -83°; C6-C8-C9-C10 -166°	1.60